## Isomers (computed, gas phase, 298.15 K)

### C9H10O2 (±0.009 eV)

{"isomer": "C=C(C#CC)/C=C/OC(C)=O", "enthalpy_above_the_lowest_of_these_ev": 0.000}
{"isomer": "C=C(C#CC)/C=C\\OC(C)=O", "enthalpy_above_the_lowest_of_these_ev": 0.119}

### C4H5F3O3S (±0.009 eV)

{"isomer": "CS(=O)(=O)/C=C\\OC(F)(F)F", "enthalpy_above_the_lowest_of_these_ev": 0.149}
{"isomer": "CS(=O)(=O)/C=C/OC(F)(F)F", "enthalpy_above_the_lowest_of_these_ev": 0.000}

### C7H11F3N2O2 (±0.01 eV)

{"isomer": "CN(C)[C@@]1(OC(F)(F)F)C[C@@H]1C(N)=O", "enthalpy_above_the_lowest_of_these_ev": 0.085}
{"isomer": "CN(C)[C@@]1(OC(F)(F)F)C[C@H]1C(N)=O", "enthalpy_above_the_lowest_of_these_ev": 0.000}

### C21H28N2 (±0.014 eV)

{"isomer": "Cc1ccc2ncccc2c1CCC[C@@]12CCCC[C@H]1CCN2", "enthalpy_above_the_lowest_of_these_ev": 0.087}
{"isomer": "Cc1ccc2ncccc2c1CCC[C@@]12CCCC[C@@H]1CCN2", "enthalpy_above_the_lowest_of_these_ev": 0.000}

### C10H19N (±0.009 eV)

{"isomer": "C/N=C(/CC(C)C)C1CCC1", "enthalpy_above_the_lowest_of_these_ev": 0.050}
{"isomer": "C/N=C(\\CC(C)C)C1CCC1", "enthalpy_above_the_lowest_of_these_ev": 0.000}

### C11H11NO (±0.02 eV)

{"isomer": "COc1ccc(-c2ccc[nH]2)cc1", "enthalpy_above_the_lowest_of_these_ev": 0.363}
{"isomer": "OCc1ccc(-c2ccccc2)[nH]1", "enthalpy_above_the_lowest_of_these_ev": 0.000}

### C3H4N2O4 (±0.008 eV)

{"isomer": "O=NO/C=C\\C[N+](=O)[O-]", "enthalpy_above_the_lowest_of_these_ev": 0.000}
{"isomer": "O=NO/C=C/C[N+](=O)[O-]", "enthalpy_above_the_lowest_of_these_ev": 0.011}

### C6H13O3PS (±0.009 eV)

{"isomer": "CP(C)[C@@H](O)/C=C/S(C)(=O)=O", "enthalpy_above_the_lowest_of_these_ev": 0.000}
{"isomer": "CP(C)[C@@H](O)/C=C\\S(C)(=O)=O", "enthalpy_above_the_lowest_of_these_ev": 0.013}